## Electron affinities of radicals, calculated (isolated molecules, 298.15 K, machine-learned potential, ±0.02 eV)

radical: anion, electron affinity (eV)
- [CH2]C(=O)Nc1ccc(SC)cc1: [CH2-]C(=O)Nc1ccc(SC)cc1, 2.099
- CSc1ccc([N]C(C)=O)cc1: CSc1ccc([N-]C(C)=O)cc1, 2.706